Vibrations of CC(C)(C)c1cnnnc1C(=O)O[C@@H]1NC[C@H]2CCC[C@@H]21, C15H22N4O2, calculated (gas phase, harmonic):

Frequencies (harmonic, cm-1): 20, 38, 47, 66, 81, 95, 102, 128, 156, 185, 205, 227, 234, 242, 268, 272, 286, 325, 333, 350, 358, 371, 393, 400, 461, 481, 506, 548, 558, 563, 603, 634, 654, 706, 765, 772, 777, 798, 838, 847, 865, 890, 906, 918, 937, 950, 959, 962, 965, 969, 972, 981, 999, 1021, 1054, 1061, 1062, 1075, 1092, 1128, 1149, 1152, 1159, 1179, 1194, 1206, 1232, 1242, 1245, 1262, 1276, 1278, 1290, 1306, 1315, 1325, 1329, 1332, 1350, 1380, 1393, 1405, 1410, 1412, 1416, 1425, 1439, 1460, 1487, 1494, 1498, 1499, 1507, 1514, 1522, 1523, 1532, 1535, 1558, 1586, 1779, 2995, 2997, 3022, 3032, 3032, 3036, 3046, 3065, 3075, 3088, 3099, 3103, 3105, 3112, 3113, 3117, 3117, 3129, 3134, 3146, 3218, 3620
Zero-point energy: 960 kJ/mol
Entropy at 298.15 K (vibrations below 60 cm^-1 counted as 60): 598.3 J/(mol K)
Rotational constants (GHz): 0.529, 0.197, 0.174